# Computed conformers (gas phase, atoms numbered as in the SMILES, hydrogens last, ±0.1 kcal/mol)

## OC[C@@]1(O)CC[C@@H](C(F)(F)F)CC1

conformer: shape | relative energy (kcal/mol)
1: H14-O1-C2-C3 -167°; O1-C2-C3-O4 59°; C2-C3-O4-H17 -48°; C6-C7-C8-F9 -178°; C2 on C3 axial; O4 on C3 equatorial; C8 on C7 equatorial; hydrogen bond O4-H···O1 2.22 Å | 0.00
2: H14-O1-C2-C3 164°; O1-C2-C3-O4 -55°; C2-C3-O4-H17 46°; C6-C7-C8-F9 66°; hydrogen bond O4-H···O1 2.18 Å | 3.68
3: H14-O1-C2-C3 -176°; O1-C2-C3-O4 -180°; C2-C3-O4-H17 68°; C6-C7-C8-F9 -58°; C2 on C3 axial; O4 on C3 equatorial; C8 on C7 equatorial | 3.69
4: H14-O1-C2-C3 -164°; O1-C2-C3-O4 56°; C2-C3-O4-H17 -49°; C6-C7-C8-F9 -63°; hydrogen bond O4-H···O1 2.21 Å | 3.99
5: H14-O1-C2-C3 171°; O1-C2-C3-O4 -63°; C2-C3-O4-H17 49°; C6-C7-C8-F9 178° | 4.07

## OC[C@]1(O)CC[C@H](/N=N/[C@@H]2CCCCN2)CCN1

1: H19-O1-C2-C3 -46°; O1-C2-C3-O4 -59°; C2-C3-O4-H22 45°; C6-C7-N8-N9 129°; N8-N9-C10-C11 -97°; N9 on C10 equatorial; hydrogen bond O1-H···N18 2.24 Å; hydrogen bond O4-H···O1 2.30 Å | 0.00
2: H19-O1-C2-C3 54°; O1-C2-C3-O4 -59°; C2-C3-O4-H22 138°; C6-C7-N8-N9 121°; N8-N9-C10-C11 -99°; N9 on C10 equatorial | 0.83
3: H19-O1-C2-C3 -47°; O1-C2-C3-O4 -58°; C2-C3-O4-H22 45°; C6-C7-N8-N9 -20°; N8-N9-C10-C11 -102°; N9 on C10 equatorial; hydrogen bond O1-H···N18 2.24 Å; hydrogen bond O4-H···O1 2.30 Å | 1.02
4: H19-O1-C2-C3 -44°; O1-C2-C3-O4 50°; C2-C3-O4-H22 84°; C6-C7-N8-N9 -83°; N8-N9-C10-C11 101°; N9 on C10 equatorial; hydrogen bond O1-H···O4 2.19 Å | 1.41
5: H19-O1-C2-C3 -79°; O1-C2-C3-O4 -179°; C2-C3-O4-H22 75°; C6-C7-N8-N9 114°; N8-N9-C10-C11 98°; N9 on C10 equatorial | 1.67

## OC[C@]12CC[C@]1(N[C@H]1CNOC1)C[C@@H](/N=C/n1nccn1)CN2

1: H24-O1-C2-C3 66°; O1-C2-C3-C4 -83°; C5-C6-N7-C8 -88°; C6-N7-C8-C9 87°; C13-C14-N15-C16 -112°; C2 on C3 axial; C4 on C3 equatorial; C5 on C6 equatorial; N7 on C6 axial; N15 on C14 axial | 0.00
2: H24-O1-C2-C3 174°; O1-C2-C3-C4 -84°; C5-C6-N7-C8 -92°; C6-N7-C8-C9 78°; C13-C14-N15-C16 -114°; C2 on C3 axial; C4 on C3 equatorial; C5 on C6 equatorial; N7 on C6 axial; N15 on C14 axial | 0.39
3: H24-O1-C2-C3 -78°; O1-C2-C3-C4 -79°; C5-C6-N7-C8 -93°; C6-N7-C8-C9 77°; C13-C14-N15-C16 -114° | 1.52
4: H24-O1-C2-C3 177°; O1-C2-C3-C4 165°; C5-C6-N7-C8 -92°; C6-N7-C8-C9 79°; C13-C14-N15-C16 -113° | 3.55

## OC[C@]12CC[C@]1(N[C@@H]1CNOC1)C[C@@H](/N=C/n1nccn1)CN2

1: H24-O1-C2-C3 -35°; O1-C2-C3-C4 -81°; C5-C6-N7-C8 -66°; C6-N7-C8-C9 -143°; C13-C14-N15-C16 -112°; hydrogen bond O1-H···N23 2.14 Å; hydrogen bond N7-H···N15 2.06 Å | 0.00
2: H24-O1-C2-C3 -35°; O1-C2-C3-C4 -81°; C5-C6-N7-C8 -64°; C6-N7-C8-C9 -61°; C13-C14-N15-C16 -107°; hydrogen bond O1-H···N23 2.13 Å; hydrogen bond N7-H···N15 1.99 Å | 0.01
3: H24-O1-C2-C3 66°; O1-C2-C3-C4 -83°; C5-C6-N7-C8 -93°; C6-N7-C8-C9 -169°; C13-C14-N15-C16 -115°; C2 on C3 axial; C4 on C3 equatorial; C5 on C6 equatorial; N7 on C6 axial; N15 on C14 axial | 3.56
4: H24-O1-C2-C3 -171°; O1-C2-C3-C4 46°; C5-C6-N7-C8 -66°; C6-N7-C8-C9 -142°; C13-C14-N15-C16 -114°; hydrogen bond N7-H···N15 2.08 Å | 3.90
5: H24-O1-C2-C3 -38°; O1-C2-C3-C4 -79°; C5-C6-N7-C8 -94°; C6-N7-C8-C9 -165°; C13-C14-N15-C16 -118°; hydrogen bond O1-H···N23 2.17 Å | 4.80